Electron affinities of radicals, calculated (gas phase, 298.15 K, machine-learned potential, ±0.5 kcal/mol)

{"radical": "[C]#CCCOP(=O)(O)O", "anion": "[C-]#CCCOP(=O)(O)O", "electron_affinity_kcal_per_mol": 91.2}
{"radical": "[C]#CCOP(=O)(O)O", "anion": "[C-]#CCOP(=O)(O)O", "electron_affinity_kcal_per_mol": 95.1}
{"radical": "C=CCCOP([O])(=O)O", "anion": "C=CCCOP(=O)([O-])O", "electron_affinity_kcal_per_mol": 101.0}
{"radical": "CC#CCOP([O])(=O)O", "anion": "CC#CCOP(=O)([O-])O", "electron_affinity_kcal_per_mol": 101.5}
{"radical": "C#CCCOP([O])(=O)O", "anion": "C#CCCOP(=O)([O-])O", "electron_affinity_kcal_per_mol": 101.9}
{"radical": "C#CCOP([O])(=O)O", "anion": "C#CCOP(=O)([O-])O", "electron_affinity_kcal_per_mol": 104.0}
{"radical": "CC(=O)CCOP([O])(=O)O", "anion": "CC(=O)CCOP(=O)([O-])O", "electron_affinity_kcal_per_mol": 104.4}
{"radical": "CC(=O)COP([O])(=O)O", "anion": "CC(=O)COP(=O)([O-])O", "electron_affinity_kcal_per_mol": 106.8}